Bonds broken and formed (calculated, gas phase, 298.15 K, bond dissociation enthalpies in kcal/mol, ±0.6 kcal/mol)

CC(C)(C)c1cc(C(N)=O)nc(Br)n1 + OO -> CC(C)(C)c1cc(C(=O)O)nc(Br)n1 + NO; broken C-N in CC(C)(C)c1cc(C(N)=O)nc(Br)n1 106.7, O-O in OO 50.1; formed C-O in CC(C)(C)c1cc(C(=O)O)nc(Br)n1 112.5, N-O in NO 63.6; ΔH 156.8 - 176.1 = -19.3 kcal/mol

C=C(C1CC1)[N+](=O)[O-] + Cl -> ClC1CC1 + C=C[N+](=O)[O-]; broken C-C in C=C(C1CC1)[N+](=O)[O-] 117.4, Cl-H in Cl 103.0; formed C-Cl in ClC1CC1 91.7, C-H in C=C[N+](=O)[O-] 116.7; ΔH 220.4 - 208.4 = 12.0 kcal/mol

COCCC(O)(CCl)OC + CCl -> CCC(O)(CCOC)OC + ClCl; broken C-Cl in COCCC(O)(CCl)OC 84.0, C-Cl in CCl 83.6; formed C-C in CCC(O)(CCOC)OC 87.5, Cl-Cl in ClCl 57.8; ΔH 167.6 - 145.3 = 22.3 kcal/mol

CC(C)c1cc(C(F)(F)F)ccn1 + N -> Nc1cc(C(F)(F)F)ccn1 + CCC; broken C-C in CC(C)c1cc(C(F)(F)F)ccn1 99.0, N-H in N 107.2; formed C-N in Nc1cc(C(F)(F)F)ccn1 106.4, C-H in CCC 98.4; ΔH 206.2 - 204.8 = 1.4 kcal/mol